# Vibrations of C=C/C=C(\CC(=O)O)C(=O)C1CC1, C10H12O3 (computed, gas phase, harmonic)

Harmonic vibrations (cm^-1): 41, 49, 65, 90, 123, 131, 188, 196, 245, 274, 306, 322, 400, 408, 464, 538, 598, 668, 676, 745, 765, 780, 815, 825, 841, 894, 906, 912, 937, 950, 956, 997, 1022, 1032, 1065, 1099, 1116, 1129, 1167, 1198, 1217, 1225, 1274, 1292, 1313, 1332, 1365, 1434, 1447, 1462, 1463, 1489, 1501, 1633, 1674, 1682, 1831, 3074, 3149, 3154, 3154, 3158, 3167, 3190, 3219, 3248, 3249, 3262, 3522
Zero-point energy: 533 kJ/mol
Entropy at 298.15 K (vibrations below 60 cm^-1 counted as 60): 475.9 J/(mol K)
Rotational constants (GHz): 0.985, 0.579, 0.396